## Conformers, calculated (isolated molecules, atoms numbered as in the SMILES, hydrogens last, from a machine-learned potential, ±0.1 kcal/mol)

### OCC[C@H](CCCl)C1CC1

conformer,shape,energy above the lowest (kcal/mol)
1,H11-O1-C2-C3 -178°; O1-C2-C3-C4 -55°; C2-C3-C4-C5 -59°; C3-C4-C5-C6 177°; C4-C5-C6-Cl7 -177°,0.00
2,H11-O1-C2-C3 -74°; O1-C2-C3-C4 58°; C2-C3-C4-C5 -89°; C3-C4-C5-C6 159°; C4-C5-C6-Cl7 -65°,0.57
3,H11-O1-C2-C3 -179°; O1-C2-C3-C4 -56°; C2-C3-C4-C5 -54°; C3-C4-C5-C6 -60°; C4-C5-C6-Cl7 -179°,0.64
4,H11-O1-C2-C3 177°; O1-C2-C3-C4 60°; C2-C3-C4-C5 46°; C3-C4-C5-C6 61°; C4-C5-C6-Cl7 178°,1.57
5,H11-O1-C2-C3 66°; O1-C2-C3-C4 176°; C2-C3-C4-C5 -167°; C3-C4-C5-C6 -63°; C4-C5-C6-Cl7 -179°,1.68

### Nc1ccc(CP)cc1

conformer,shape,energy above the lowest (kcal/mol)
1,H10-N1-C2-C3 28°; C4-C5-C6-P7 -89°; C5-C6-P7-H16 -47°,0.00
2,H10-N1-C2-C3 155°; C4-C5-C6-P7 -84°; C5-C6-P7-H16 -71°,0.27

### CCCC(=O)/C=C/c1ccc([N+](=O)[O-])cc1

conformer,shape,energy above the lowest (kcal/mol)
1,C1-C2-C3-C4 180°; C2-C3-C4-O5 1°; C3-C4-C6-C7 -179°; C6-C7-C8-C9 4°; C10-C11-N12-O13 179°,0.00
2,C1-C2-C3-C4 -71°; C2-C3-C4-O5 -8°; C3-C4-C6-C7 -178°; C6-C7-C8-C9 -169°; C10-C11-N12-O13 -179°,0.05
3,C1-C2-C3-C4 73°; C2-C3-C4-O5 8°; C3-C4-C6-C7 -1°; C6-C7-C8-C9 177°; C10-C11-N12-O13 0°,0.25
4,C1-C2-C3-C4 -62°; C2-C3-C4-O5 111°; C3-C4-C6-C7 180°; C6-C7-C8-C9 -172°; C10-C11-N12-O13 0°,0.70
5,C1-C2-C3-C4 180°; C2-C3-C4-O5 -104°; C3-C4-C6-C7 -179°; C6-C7-C8-C9 -6°; C10-C11-N12-O13 178°,0.73

### CCCC(=O)/C=C\c1ccc([N+](=O)[O-])cc1

conformer,shape,energy above the lowest (kcal/mol)
1,C1-C2-C3-C4 -71°; C2-C3-C4-O5 -14°; C3-C4-C6-C7 -60°; C6-C7-C8-C9 145°; C10-C11-N12-O13 -1°,0.00
2,C1-C2-C3-C4 -180°; C2-C3-C4-O5 -26°; C3-C4-C6-C7 -57°; C6-C7-C8-C9 -36°; C10-C11-N12-O13 0°,0.23
3,C1-C2-C3-C4 -178°; C2-C3-C4-O5 -1°; C3-C4-C6-C7 180°; C6-C7-C8-C9 37°; C10-C11-N12-O13 179°,0.65
4,C1-C2-C3-C4 -72°; C2-C3-C4-O5 -7°; C3-C4-C6-C7 180°; C6-C7-C8-C9 -37°; C10-C11-N12-O13 180°,0.68
5,C1-C2-C3-C4 -70°; C2-C3-C4-O5 -11°; C3-C4-C6-C7 -160°; C6-C7-C8-C9 39°; C10-C11-N12-O13 1°,0.78